**Calculated bond lengths and angles of CN(/C(=C/[N+](=O)[O-])[C@@H]1COCN1CO)[C@H](/C=N\O)S(C)(=O)=O (isolated molecules, atoms numbered as in the SMILES, hydrogens last)**

| bond | length (Å) |
| --- | --- |
| C1-N2 | 1.455 |
| N2-C3 | 1.375 |
| C3=C4 | 1.358 |
| C4-N5 | 1.432 |
| N5=O6 | 1.231 |
| N5-O7 | 1.227 |
| C3-C8 | 1.516 |
| C8-C9 | 1.548 |
| C9-O10 | 1.425 |
| O10-C11 | 1.404 |
| C11-N12 | 1.455 |
| N12-C13 | 1.453 |
| C13-O14 | 1.396 |
| N2-C15 | 1.438 |
| C15-C16 | 1.504 |
| C16=N17 | 1.276 |
| N17-O18 | 1.399 |
| C15-S19 | 1.839 |
| S19-C20 | 1.760 |
| S19=O21 | 1.438 |
| S19=O22 | 1.436 |
| N12-C8 | 1.463 |

| angle | value (degrees) |
| --- | --- |
| C1-N2-C3 | 119.4 |
| C1-N2-C15 | 116.6 |
| C3-N2-C15 | 121.0 |
| N2-C3-C4 | 118.5 |
| N2-C3-C8 | 118.8 |
| C4-C3-C8 | 122.5 |
| C3-C4-N5 | 124.9 |
| C4-N5-O6 | 120.4 |
| C4-N5-O7 | 115.8 |
| O6-N5-O7 | 123.8 |
| C3-C8-C9 | 115.8 |
| C3-C8-N12 | 113.1 |
| C9-C8-N12 | 102.7 |
| C8-C9-O10 | 105.0 |